Geometry, calculated (gas phase, Å, at the energy minimum)

C[C@H](S)[C@H]1c2ncncc2C[C@@H](/C=N/O)[C@H]1CO, C12H17N3O2S

Rotational constants (GHz): 0.540, 0.284, 0.226

35
C12H17N3O2S
O -2.2979 0.2422 0.5486
H 1.6636 -1.6995 5.4330
H 1.6852 -0.1645 1.4881
H -0.5734 -0.1866 3.5800
H 0.4269 3.9301 0.3517
H 0.1608 -2.5373 -3.6602
C 0.4256 2.5559 -2.5645
H -1.8714 -1.1706 1.9294
H 0.2058 -1.9695 0.8976
H -0.7521 1.6324 1.8049
H 0.4596 2.8471 -3.6064
C 0.3371 -0.6158 -0.7415
H -2.0726 -1.7984 0.3094
C 0.6267 -1.8241 -2.9831
H -1.4891 0.0604 -3.1208
C 0.3766 -0.4099 3.0979
C -1.6474 -0.9691 0.8815
C 0.6162 -0.0281 1.6731
C -0.3042 -1.5209 -1.8150
C 0.2611 1.4410 1.4473
S -1.9428 -0.9837 -2.4170
N 0.4511 3.5399 -1.6695
H 0.9397 2.0740 2.0224
H 0.8601 -0.9147 -3.5299
H 1.5584 -2.2551 -2.6122
H -2.4492 0.2155 -0.4051
C -0.1304 -0.9476 0.6883
H -0.5389 -2.4658 -1.3184
N 1.3022 -0.9965 3.7460
C 0.3322 1.8149 -0.0042
N 0.3684 1.2500 -2.3165
C 0.4045 3.1457 -0.3970
O 0.8871 -1.2818 5.0546
H 1.4030 -0.8797 -0.7604
C 0.3176 0.8702 -1.0323

N#CCSCC1CC1, C6H9NS

Rotational constants (GHz): 2.270, 1.333, 0.984

17
C6H9NS
H 0.7721 -1.8488 0.5046
C 0.4753 1.0132 0.4194
H 1.4511 1.1396 0.8685
C 0.4939 0.6889 -1.0463
H -0.5171 0.5105 -1.4175
H 1.2672 -2.9534 -0.7854
H -0.3679 2.6139 1.7089
C -0.6022 0.4388 1.3007
C -0.6215 1.8976 0.9430
C -0.6779 -2.1957 -0.9542
N -1.7941 -2.2630 -1.2502
H 0.9180 1.5115 -1.6238
H -1.3458 -0.1920 0.8353
S 1.5424 -0.7189 -1.4904
H -0.3409 0.1701 2.3129
H -1.3722 2.2268 0.2395
C 0.7198 -2.0391 -0.5653

CCO[C@]1(C)C[C@H]2CC[C@H]2[C@@H]1C(N)=O, C11H19NO2

Rotational constants (GHz): 0.849, 0.616, 0.463

33
C11H19NO2
H -1.9387 -2.7438 -1.7375
H -1.6165 1.1896 -0.6907
H 0.4035 -0.0485 -2.7695
C 0.7398 1.4105 0.4026
H 2.8618 -0.2107 -0.1932
H -1.1772 -0.9098 1.4625
C 0.3379 0.3650 -0.6536
H -0.4581 -2.1602 -0.9910
C -1.2644 0.1233 1.1333
C 2.7450 -2.3330 0.1342
C -2.3504 0.9960 1.7920
C 0.6666 0.7556 -2.0822
H 2.4676 -1.1447 -1.6390
C -1.1727 0.2364 -0.3933
C -1.3133 2.1394 1.9202
H 3.7993 -2.5181 -0.0659
H -1.2606 2.6408 2.8838
C -0.1772 1.1298 1.5998
N -1.3934 -2.0086 -1.3277
H -3.2442 1.1850 1.2006
H -1.4175 2.8954 1.1421
C -1.9890 -0.8103 -1.1253
H 0.5666 2.4122 0.0033
O 0.9125 -0.9052 -0.2966
H 0.0942 1.6410 -2.3552
H 0.3642 0.8164 2.4894
H 2.6017 -2.2469 1.2094
C 2.2957 -1.0703 -0.5618
H 1.7994 1.3398 0.6441
H 2.1735 -3.1888 -0.2216
H 1.7233 0.9901 -2.2049
H -2.6447 0.6076 2.7650
O -3.1346 -0.5749 -1.4733

O=CN(CC1CCC1)C[C@H]1CO1, C9H15NO2

Rotational constants (GHz): 1.109, 0.681, 0.471

27
C9H15NO2
H 1.4217 -1.8331 -1.6375
O 1.8339 -0.3743 -3.3568
H 1.0420 1.4369 -2.8911
C 0.2663 0.3921 1.8024
H -0.6146 -0.2429 1.7034
C -0.4201 2.3921 1.4337
H -0.1388 3.4398 1.3534
H 1.1315 -0.2252 2.0383
H -1.6937 -3.9485 -0.6611
H 0.9186 -1.3835 0.0056
C -0.0122 1.6138 2.7028
H -1.0400 -2.1135 -2.2487
H 1.4035 1.6917 0.4644
C -1.0456 -3.1545 -0.3163
H -1.2320 0.5887 -0.5936
H -1.4900 2.2931 1.2435
C -0.2245 0.9835 -0.7433
C 0.3712 1.3616 0.5975
C 0.6406 -1.3554 -1.0478
H -0.7519 1.5060 3.4920
H -0.3131 1.8805 -1.3600
C 1.1841 0.3729 -2.6503
N 0.5606 0.0209 -1.4989
C -0.6531 -2.0909 -1.2360
H -0.3937 -3.3968 0.5140
H 0.9083 2.0096 3.1282
O -1.6590 -1.8645 -0.2376

C=C[C@H](O/C=C/CN)S(C)(=O)=O, C7H13NO3S

Rotational constants (GHz): 1.220, 0.521, 0.416

25
C7H13NO3S
H 1.5438 -2.9116 0.1348
N -0.0604 3.6186 2.0777
C 0.7081 1.6100 0.8171
O 0.4569 -0.7911 0.4682
C 0.8884 -1.9075 -1.5942
H 0.3548 1.8969 -0.1642
C 0.3476 -0.6849 -0.9213
C -2.2044 -1.8317 -0.6789
H 1.8646 3.3193 1.3778
H -0.3385 4.1146 1.2406
H 0.7892 -1.9135 -2.6712
H -2.0582 -1.8056 0.3965
H 1.4069 2.2850 2.7119
O -1.8718 0.7438 -0.7415
C 1.4479 -2.9220 -0.9405
H -3.2555 -1.7102 -0.9295
H -0.8675 3.0768 2.3601
O -1.4477 -0.5428 -2.8242
H 1.8265 -3.7765 -1.4809
H -1.8055 -2.7420 -1.1157
S -1.3925 -0.4389 -1.3942
H 1.0316 0.0471 2.2019
C 0.7478 0.3367 1.1997
C 1.0489 2.7145 1.7750
H 0.8391 0.2150 -1.3052

C=C[C@H](O/C=C\CN)S(C)(=O)=O, C7H13NO3S

Rotational constants (GHz): 1.134, 0.650, 0.495

25
C7H13NO3S
H 2.7264 -0.7507 0.7411
C -2.2120 1.1940 -0.1558
O -0.1167 0.3942 -0.9345
C 0.3624 -0.9046 -1.1307
C 2.2108 0.1767 -2.3922
H 3.1369 0.1152 -2.9436
S 0.5786 -1.6927 0.4944
H -0.3866 -1.5523 -1.6018
H -1.9624 2.7994 1.2111
H -2.0217 0.0702 2.2349
H 1.8906 -1.0828 2.2881
H -3.2724 1.2841 -0.3469
H -1.9098 0.0786 -1.9396
H 1.4209 0.3419 1.3128
H -0.6021 1.6839 1.1417
H -2.0771 1.4398 3.1208
H 1.7529 1.1463 -2.2634
C -1.6942 1.7449 1.1333
C -1.4896 0.5268 -1.0469
O 1.1320 -2.9952 0.2613
C 1.6459 -0.9210 -1.8955
N -2.3412 1.0315 2.2346
C 1.7889 -0.6798 1.2833
O -0.6552 -1.5508 1.2131
H 2.0948 -1.8975 -2.0196